Electron affinities of radicals (computed, gas phase, 298.15 K, ±1.9 kJ/mol)

| radical | anion | electron affinity (kJ/mol) |
| --- | --- | --- |
| [NH]Nc1coc(Br)n1 | [NH-]Nc1coc(Br)n1 | 75.1 |
| N[N]c1coc(Br)n1 | N[N-]c1coc(Br)n1 | 136.0 |
| [CH2]C(=O)c1ccc(C#N)cc1 | [CH2-]C(=O)c1ccc(C#N)cc1 | 245.5 |
| [O]C1(F)CCC1 | [O-]C1(F)CCC1 | 253.6 |